# Reaction energies, computed (isolated molecules, 298.15 K, ±3 kJ/mol)

reaction                                                                                               ΔH (kJ/mol)
acetylene, C#C + Cc1ccc(Cc2ccccc2)cc1 = C#Cc1ccc(Cc2ccccc2)cc1 + methane, C                            -35
C#Cc1ccc(Cc2ccc([N+](=O)[O-])cc2)cc1 + water, O = C#Cc1ccc(Cc2ccccc2)cc1 + nitric acid, O[N+](=O)[O-]  129
C#Cc1ccc(C(Cl)c2ccccc2)cc1 + hydrogen chloride, Cl = C#Cc1ccc(Cc2ccccc2)cc1 + chlorine, ClCl           117
C#Cc1ccc(Cc2ccccc2)c(Cl)c1 + hydrogen chloride, Cl = C#Cc1ccc(Cc2ccccc2)cc1 + chlorine, ClCl           124
C#Cc1ccc(OOCCl)cc1 + hydrogen chloride, Cl = C#Cc1ccc(OOC)cc1 + chlorine, ClCl                         126
acetylene, C#C + COOc1ccc(C)cc1 = C#Cc1ccc(OOC)cc1 + methane, C                                        -36
C=Cc1ccc(OOC)cc1 = C#Cc1ccc(OOC)cc1 + hydrogen, [H][H]                                                 170
C#Cc1ccc(O)cc1 + methanol, CO = C#Cc1ccc(OOC)cc1 + hydrogen, [H][H]                                    296
C1=CCC(c2ccc(-c3ccncc3)cc2)CC1 = C=Cc1ccc(-c2ccncc2)cc1 + 1,3-butadiene, C=CC=C                        157
CC(Br)c1ccc(-c2ccncc2)cc1 = C=Cc1ccc(-c2ccncc2)cc1 + hydrogen bromide, Br                              68
CC(Cl)c1ccc(-c2ccncc2)cc1 = C=Cc1ccc(-c2ccncc2)cc1 + hydrogen chloride, Cl                             58
C=Cc1ccc(-c2ccncc2Cl)cc1 + hydrogen chloride, Cl = C=Cc1ccc(-c2ccncc2)cc1 + chlorine, ClCl             113
C=Cc1ccc(C)cc1 + formamide, NC=O = C=Cc1ccc(C(N)=O)cc1 + methane, C                                    -35
C=Cc1ccc(C(=O)O)cc1 + ammonia, N = C=Cc1ccc(C(N)=O)cc1 + water, O                                      1
CC(O)c1ccc(C(N)=O)cc1 = C=Cc1ccc(C(N)=O)cc1 + water, O                                                 41
CCc1ccc(C(N)=O)cc1 = C=Cc1ccc(C(N)=O)cc1 + hydrogen, [H][H]                                            119
OCc1ccc(CCBr)cc1 = C=Cc1ccc(CO)cc1 + hydrogen bromide, Br                                              63
ethylene, C=C + Cc1ccc(CO)cc1 = C=Cc1ccc(CO)cc1 + methane, C                                           -29
CCc1ccc(CO)cc1 = C=Cc1ccc(CO)cc1 + hydrogen, [H][H]                                                    118
C=Cc1ccc(C)cc1 + methanol, CO = C=Cc1ccc(CO)cc1 + methane, C                                           -19
CC#Cc1ccc(C(=O)NC)cc1 + water, O = CC#Cc1ccc(C(=O)O)cc1 + methylamine, CN                              23
C#Cc1ccc(C(=O)O)cc1 + ethane, CC = CC#Cc1ccc(C(=O)O)cc1 + methane, C                                   -32
CC#Cc1ccc(C(=O)O)cc1Cl + hydrogen chloride, Cl = CC#Cc1ccc(C(=O)O)cc1 + chlorine, ClCl                 118
propynylbenzene, CC#Cc1ccccc1 + carbon dioxide, O=C=O = CC#Cc1ccc(C(=O)O)cc1                           16
COC(C)(O)Cc1ccc(CN)cc1 = CC(=O)Cc1ccc(CN)cc1 + methanol, CO                                            42
CN=C(C)Cc1ccc(CN)cc1 + water, O = CC(=O)Cc1ccc(CN)cc1 + methylamine, CN                                2
CC(=O)C(Cl)c1ccc(CN)cc1 + hydrogen chloride, Cl = CC(=O)Cc1ccc(CN)cc1 + chlorine, ClCl                 114
CC(=O)Cc1ccc(CN)c([N+](=O)[O-])c1 + water, O = CC(=O)Cc1ccc(CN)cc1 + nitric acid, O[N+](=O)[O-]        121
CC(O)(O)Cc1ccc(N)cc1 = CC(=O)Cc1ccc(N)cc1 + water, O                                                   29
Nc1ccc(CC(=O)CCl)cc1 + hydrogen chloride, Cl = CC(=O)Cc1ccc(N)cc1 + chlorine, ClCl                     107
CC(=O)Cc1ccc(N)c([N+](=O)[O-])c1 + water, O = CC(=O)Cc1ccc(N)cc1 + nitric acid, O[N+](=O)[O-]          136
CC(O)Cc1ccc(N)cc1 = CC(=O)Cc1ccc(N)cc1 + hydrogen, [H][H]                                              64